Computed bond lengths and angles of C[S@](=O)[C@H]1C(=O)NC(=O)[C@@H]1C#N (isolated molecules, atoms numbered as in the SMILES, hydrogens last)

| bond | length (Å) |
| --- | --- |
| C1-S2 | 1.789 |
| S2=O3 | 1.480 |
| S2-C4 | 1.836 |
| C4-C5 | 1.520 |
| C5=O6 | 1.203 |
| C5-N7 | 1.378 |
| N7-C8 | 1.380 |
| C8=O9 | 1.196 |
| C8-C10 | 1.539 |
| C10-C11 | 1.459 |
| C11#N12 | 1.156 |
| C10-C4 | 1.539 |

| angle | value (degrees) |
| --- | --- |
| C1-S2-O3 | 108.0 |
| C1-S2-C4 | 99.0 |
| O3-S2-C4 | 104.9 |
| S2-C4-C5 | 110.8 |
| S2-C4-C10 | 106.7 |
| C5-C4-C10 | 104.9 |
| C4-C5-O6 | 126.9 |
| C4-C5-N7 | 107.5 |
| O6-C5-N7 | 125.6 |
| C5-N7-C8 | 115.4 |
| N7-C8-O9 | 126.6 |
| N7-C8-C10 | 106.7 |
| O9-C8-C10 | 126.6 |
| C8-C10-C11 | 110.8 |